**Geometry and vibrations of C=C[C@@H]1S[C@@H]2C[C@@H](C)[C@H](N)[C@H](CC(=O)c3nnsn3)[C@H]2N1P(C)C, C15H24N5OPS2 (calculated, gas phase, Å, at the energy minimum)**

48
C=C[C@@H]1S[C@@H]2C[C@@H](C)[C@H](N)[C@H](CC(=O)c3nnsn3)[C@H]2N1P(C)C
C 2.1891 1.7021 2.7717
C 0.1211 -1.1777 1.9312
H 0.5377 -1.7207 -1.2844
H -0.5004 -3.7766 -0.2992
H -4.5525 1.6809 -0.7778
H -1.7045 -2.7607 0.4928
H -0.4695 3.4737 -2.0869
H -1.3350 -1.9068 3.1575
P 0.6691 1.3447 -1.9267
H 1.2789 -0.0639 0.4916
H -1.5744 0.4910 -3.2768
H 1.8477 -3.8531 0.5288
H 1.5428 -0.6219 -3.0823
C -0.7279 -0.3268 -0.2473
H 0.3505 0.1925 -4.1085
N 2.9161 1.7817 3.8732
C -0.0288 2.7880 -2.8083
H -2.7513 1.9639 -0.4294
C -3.1975 0.5375 -1.9048
H 0.3401 2.0909 0.7824
H -1.2265 -0.2900 3.1965
C -0.4786 -1.6908 -0.8843
C -0.0039 1.3349 1.4894
C 0.6980 1.5158 2.8058
N 4.1243 1.9564 1.7524
N 2.8524 1.7968 1.5788
C -1.7907 0.1545 -2.2633
H 0.7827 3.3026 -3.3236
C 1.7444 -2.8497 0.9415
H 0.9409 -1.0474 2.6546
H -0.7866 2.5113 -3.5429
H 2.3873 -2.7796 1.8192
C -3.5193 1.4464 -0.9877
O 0.1275 1.4875 3.8734
N -0.7895 0.6454 -1.3419
H 0.0195 -3.2923 2.0983
H -3.9712 0.0191 -2.4592
H -1.7251 -0.3624 0.2008
C 0.2577 -0.0543 0.8794
H 2.1229 -2.1472 0.1999
C -0.6731 -2.7929 0.1402
S -1.6367 -1.7155 -2.2814
C 0.2905 -2.5749 1.3165
N -1.1895 -1.0909 2.5766
C 1.1599 0.3485 -3.3944
H -1.0697 1.4669 1.6724
S 4.4335 1.9797 3.3823
H 1.9680 0.8834 -3.8962

Frequencies (harmonic, cm-1): 19, 22, 34, 52, 57, 67, 86, 95, 116, 122, 144, 157, 176, 178, 187, 196, 205, 210, 218, 232, 239, 261, 272, 297, 304, 317, 355, 363, 378, 389, 427, 464, 480, 486, 499, 522, 544, 560, 581, 614, 622, 643, 672, 683, 702, 714, 736, 767, 792, 813, 825, 826, 848, 866, 877, 886, 894, 903, 932, 942, 955, 957, 967, 975, 990, 1013, 1015, 1029, 1045, 1067, 1086, 1106, 1118, 1132, 1138, 1150, 1155, 1180, 1198, 1214, 1214, 1229, 1248, 1258, 1278, 1310, 1316, 1317, 1322, 1328, 1330, 1347, 1355, 1363, 1377, 1383, 1396, 1401, 1412, 1419, 1433, 1435, 1457, 1461, 1462, 1471, 1475, 1476, 1491, 1507, 1512, 1673, 1683, 1756, 2936, 3010, 3026, 3027, 3032, 3037, 3046, 3048, 3055, 3063, 3077, 3098, 3108, 3109, 3112, 3115, 3120, 3126, 3131, 3148, 3164, 3244, 3491, 3572
Zero-point energy: 244.7 kcal/mol
Entropy at 298.15 K (vibrations below 60 cm^-1 counted as 60): 703.5 J/(mol K)
Rotational constants (GHz): 0.296, 0.136, 0.122